**Computed reaction enthalpies from bond strengths (gas phase, 298.15 K, bond dissociation enthalpies in kJ/mol, ±1.9 kJ/mol)**

NCCOCCO + hydrogen sulfide, S -> OCCOCS + methylamine, CN; broken C-C in NCCOCCO 335, S-H in hydrogen sulfide, S 380; formed C-S in OCCOCS 304, C-H in methylamine, CN 388; ΔH 715 - 692 = 23 kJ/mol